# Calculated bonds broken and formed (gas phase, 298.15 K, bond dissociation enthalpies in kJ/mol, ±2 kJ/mol)

CC(=O)NCNc1ccccc1 + hydrogen peroxide (OO) → CC(=O)NCO + ONc1ccccc1: ΔH -94.5 kJ/mol
  broken: C-N in CC(=O)NCNc1ccccc1 294.2, O-O in hydrogen peroxide (OO) 209.5
  formed: C-O in CC(=O)NCO 389.3, N-O in ONc1ccccc1 208.9